Bond dissociation enthalpy by substituent (calculated, gas phase, 298.15 K, from a machine-learned potential, ±0.6 kcal/mol)

substituent	molecule	product	bond dissociation enthalpy (kcal/mol)
fluoro	COc1cccc(C(=O)OCF)c1	COc1cccc([C]=O)c1 + [O]CF	94.8
methoxy	COCOC(=O)c1cccc(OC)c1	COC[O] + COc1cccc([C]=O)c1	96.7
chloro	COc1cccc(C(=O)OCCl)c1	COc1cccc([C]=O)c1 + [O]CCl	96.7
bromo	COc1cccc(C(=O)OCBr)c1	COc1cccc([C]=O)c1 + [O]CBr	96.8
acetoxy	COc1cccc(C(=O)OCOC(C)=O)c1	COc1cccc([C]=O)c1 + CC(=O)OC[O]	96.9
methylthio	COc1cccc(C(=O)OCSC)c1	COc1cccc([C]=O)c1 + CSC[O]	97.5
carbamoyl	COc1cccc(C(=O)OCC(N)=O)c1	COc1cccc([C]=O)c1 + NC(=O)C[O]	98.0
nitro	COc1cccc(C(=O)OC[N+](=O)[O-])c1	COc1cccc([C]=O)c1 + [O]C[N+](=O)[O-]	99.3
acetyl	COc1cccc(C(=O)OCC(C)=O)c1	COc1cccc([C]=O)c1 + CC(=O)C[O]	99.3
hydroxy	COc1cccc(C(=O)OCO)c1	COc1cccc([C]=O)c1 + [O]CO	99.4
amino	COc1cccc(C(=O)OCN)c1	COc1cccc([C]=O)c1 + NC[O]	99.6
mercapto	COc1cccc(C(=O)OCS)c1	COc1cccc([C]=O)c1 + [O]CS	99.7
formyl	COc1cccc(C(=O)OCC=O)c1	COc1cccc([C]=O)c1 + [O]CC=O	100.0
tert-butyl	COc1cccc(C(=O)OCC(C)(C)C)c1	COc1cccc([C]=O)c1 + CC(C)(C)C[O]	100.0
cyclopropyl	COc1cccc(C(=O)OCC2CC2)c1	COc1cccc([C]=O)c1 + [O]CC1CC1	100.1
aminomethyl	COc1cccc(C(=O)OCCN)c1	COc1cccc([C]=O)c1 + NCC[O]	100.2
phenyl	COc1cccc(C(=O)OCc2ccccc2)c1	COc1cccc([C]=O)c1 + [O]Cc1ccccc1	100.3
isopropyl	COc1cccc(C(=O)OCC(C)C)c1	COc1cccc([C]=O)c1 + CC(C)C[O]	100.3
trifluoromethyl	COc1cccc(C(=O)OCC(F)(F)F)c1	COc1cccc([C]=O)c1 + [O]CC(F)(F)F	100.3
dimethylamino	COc1cccc(C(=O)OCN(C)C)c1	COc1cccc([C]=O)c1 + CN(C)C[O]	100.3
hydroxymethyl	COc1cccc(C(=O)OCCO)c1	COc1cccc([C]=O)c1 + [O]CCO	100.3
vinyl	C=CCOC(=O)c1cccc(OC)c1	C=CC[O] + COc1cccc([C]=O)c1	100.4
methylsulfonyl	COc1cccc(C(=O)OCS(C)(=O)=O)c1	COc1cccc([C]=O)c1 + CS(=O)(=O)C[O]	100.4
ethynyl	C#CCOC(=O)c1cccc(OC)c1	C#CC[O] + COc1cccc([C]=O)c1	100.4
ethyl	CCCOC(=O)c1cccc(OC)c1	CCC[O] + COc1cccc([C]=O)c1	100.5
H	COC(=O)c1cccc(OC)c1	C[O] + COc1cccc([C]=O)c1	100.5
methyl	CCOC(=O)c1cccc(OC)c1	CC[O] + COc1cccc([C]=O)c1	100.5
cyano	COc1cccc(C(=O)OCC#N)c1	COc1cccc([C]=O)c1 + N#CC[O]	100.7
carboxy	COc1cccc(C(=O)OCC(=O)O)c1	COc1cccc([C]=O)c1 + [O]CC(=O)O	101.1
acetamido	COc1cccc(C(=O)OCNC(C)=O)c1	COc1cccc([C]=O)c1 + CC(=O)NC[O]	101.4
methoxycarbonyl	COC(=O)COC(=O)c1cccc(OC)c1	COC(=O)C[O] + COc1cccc([C]=O)c1	101.5